Distorted molecules, computed positions (nm) and forces (kJ/mol/nm, ±9). Atoms in the order of the SMILES, hydrogens last

O=C[C@H](/C=C/c1ccncc1)c1ccccc1:

Energy above the relaxed shape: 281.9 kJ/mol

atom x y z Fx Fy Fz
O1 0.2360 0.0227 -0.2766 -2 -43 37
C2 0.2206 -0.0779 -0.2120 17 65 -54
C3 0.0965 -0.1102 -0.1304 -20 -25 37
C4 -0.0038 0.0014 -0.1369 -37 28 -13
C5 -0.0753 0.0454 -0.0329 162 180 -508
C6 -0.1751 0.1528 -0.0390 -353 -3913 6181
C7 -0.2632 0.1712 0.0674 -209 -791 1465
C8 -0.3583 0.2722 0.0612 -220 149 100
N9 -0.3712 0.3558 -0.0420 -1413 1016 684
C10 -0.2857 0.3387 -0.1435 -5085 4259 1302
C11 -0.2075 0.2425 -0.1214 9075 -909 -11961
C12 0.1373 -0.1516 0.0088 -3 -11 -3
C13 0.0926 -0.2714 0.0640 16 11 15
C14 0.1301 -0.3082 0.1928 2 -5 16
C15 0.2132 -0.2256 0.2675 7 22 -13
C16 0.2585 -0.1058 0.2130 -10 -13 -15
C17 0.2206 -0.0690 0.0845 2 19 17
H18 0.2988 -0.1558 -0.2086 -3 -9 6
H19 0.0539 -0.1986 -0.1799 -12 13 -2
H20 -0.0167 0.0455 -0.2349 -31 77 -4
H21 -0.0617 -0.0006 0.0643 -80 91 6
H22 -0.2582 0.1069 0.1544 -120 24 156
H23 -0.4275 0.2869 0.1430 26 -20 -4
H24 -0.2962 0.4074 -0.2263 383 -345 -64
H25 -0.1212 0.2348 -0.2319 -2074 161 2627
H26 0.0279 -0.3358 0.0061 -10 -11 -14
H27 0.0945 -0.4013 0.2346 -4 -6 1
H28 0.2427 -0.2543 0.3674 -3 -1 -1
H29 0.3234 -0.0412 0.2704 -2 3 5
H30 0.2549 0.0250 0.0429 0 -13 2

N#Cc1ccc([C@H]2CCC=C[C@@H]2CCO)cc1:

Energy above the relaxed shape: 251.2 kJ/mol

atom x y z Fx Fy Fz
N1 -0.3508 -0.3990 0.3578 2858 2066 -2283
C2 -0.2761 -0.3275 0.2945 -6350 -6365 5410
C3 -0.2180 -0.2290 0.2340 5351 6256 -5226
C4 -0.0741 -0.2020 0.2624 -2790 -1573 1045
C5 0.0009 -0.1088 0.2002 -3626 1263 -2759
C6 -0.0587 -0.0325 0.0964 -2610 -608 -1419
C7 0.0158 0.0699 0.0165 1227 -811 -341
C8 0.0787 0.1765 0.1079 1 -891 -1843
C9 0.1410 0.2845 0.0236 -1287 1839 1139
C10 0.2224 0.2334 -0.0876 1008 85 359
C11 0.2230 0.1028 -0.1194 529 1248 -1608
C12 0.1278 -0.0014 -0.0702 421 2099 1792
C13 0.0823 -0.0886 -0.1777 -3709 1699 -1506
C14 0.0195 -0.0087 -0.3002 -3301 -3521 936
O15 -0.1253 0.0221 -0.2575 2248 -57 -150
C16 -0.1970 -0.0593 0.0526 986 -533 1881
C17 -0.2773 -0.1536 0.1193 5081 -257 2887
H18 -0.0310 -0.2580 0.3442 -24 -179 -4
H19 0.0967 -0.0862 0.2186 3264 324 1119
H20 -0.0433 0.1146 -0.0626 -687 262 393
H21 0.1549 0.1305 0.1663 630 -418 598
H22 0.0050 0.2146 0.1728 -838 531 779
H23 0.1918 0.3508 0.0980 269 -300 -948
H24 0.0594 0.3508 -0.0159 506 -454 140
H25 0.2925 0.3074 -0.1317 -468 -844 10
H26 0.2895 0.0792 -0.2041 -261 -350 463
H27 0.1873 -0.0572 -0.0034 593 -1128 1075
H28 0.0119 -0.1659 -0.1445 -161 390 -47
H29 0.1568 -0.1395 -0.2219 2992 -1675 -1167
H30 0.0734 0.0754 -0.3346 406 969 -48
H31 0.0043 -0.0862 -0.3830 536 1175 816
H32 -0.1690 0.0651 -0.3303 -45 179 -404
H33 -0.2449 -0.0033 -0.0266 469 114 -115
H34 -0.3731 -0.1723 0.0971 -3218 -540 -972

CP(C)/C=C\C(=O)OCOc1ccccc1:

Energy above the relaxed shape: 37.4 kJ/mol

atom x y z Fx Fy Fz
C1 -0.1461 -0.0104 -0.0809 -22 7 -1
P2 -0.1761 -0.0633 0.0928 -6 2 0
C3 -0.3339 -0.1542 0.0674 -19 15 20
C4 -0.2472 0.0901 0.1604 3 35 13
C5 -0.1901 0.2100 0.1805 -13 -31 -10
C6 -0.0506 0.2486 0.1523 -43 -6 20
O7 -0.0138 0.3629 0.1447 20 28 -7
O8 0.0323 0.1414 0.1409 41 -3 -15
C9 0.1684 0.1699 0.1093 -10 -71 11
O10 0.1933 0.1511 -0.0261 113 -24 -346
C11 0.2066 0.0218 -0.0710 -810 -653 2136
C12 0.1733 -0.0904 0.0039 -142 -40 369
C13 0.1896 -0.2167 -0.0528 -12 -38 10
C14 0.2374 -0.2313 -0.1822 28 -415 -103
C15 0.2697 -0.1177 -0.2563 -44 -2471 -193
C16 0.2520 -0.0003 -0.1955 1451 5593 -3242
H17 -0.2367 0.0303 -0.1259 16 -4 9
H18 -0.1127 -0.0970 -0.1381 4 -9 -8
H19 -0.0673 0.0643 -0.0841 3 3 -1
H20 -0.3764 -0.1816 0.1640 9 6 -18
H21 -0.3126 -0.2462 0.0131 2 -18 -6
H22 -0.4070 -0.0962 0.0110 6 -3 7
H23 -0.3517 0.0826 0.1897 8 -2 -9
H24 -0.2489 0.2923 0.2188 2 -3 -2
H25 0.2279 0.1021 0.1701 -6 0 3
H26 0.1894 0.2739 0.1307 2 3 -13
H27 0.1309 -0.0816 0.1027 -8 -52 33
H28 0.1627 -0.3039 0.0053 11 27 -15
H29 0.2492 -0.3296 -0.2254 -14 -63 32
H30 0.3069 -0.1275 -0.3572 -6 183 41
H31 0.2792 0.0978 -0.2568 -570 -1993 1285

COC(=O)COC(=O)OCP(C)C:

Energy above the relaxed shape: 858.0 kJ/mol

atom x y z Fx Fy Fz
C1 0.1819 -0.0714 -0.2511 -8608 8086 3521
O2 0.1563 -0.1050 -0.0975 3711 531 -3768
C3 0.2890 -0.0901 -0.0457 -4079 1315 -601
O4 0.3795 -0.0439 -0.1069 988 -582 -35
C5 0.2780 -0.1071 0.0980 -3625 -5467 2220
O6 0.1126 -0.1066 0.1598 1295 1243 -1134
C7 0.0430 0.0184 0.1570 15297 1599 -3143
O8 0.1255 0.1277 0.1302 -5157 -4567 1612
O9 -0.0723 -0.0069 0.1651 -6443 -321 1350
C10 -0.1486 0.1110 0.1799 2843 4493 -2842
P11 -0.2493 0.1465 0.0332 -1599 -2516 -630
C12 -0.1447 0.0955 -0.1125 1693 -2319 4631
C13 -0.3370 -0.0412 0.0444 -9061 10277 -2091
H14 0.2290 -0.1316 -0.3043 4948 -5330 -3518
H15 0.2073 0.0483 -0.2739 -156 -3328 1161
H16 0.0720 -0.0759 -0.3022 2111 -40 1631
H17 0.2961 -0.2376 0.1267 -95 4368 -399
H18 0.3040 -0.0244 0.1531 1606 1234 1402
H19 -0.0655 0.2094 0.1811 -2241 -2806 589
H20 -0.2114 0.1039 0.2596 -1318 -143 2355
H21 -0.0914 -0.0049 -0.0873 -846 1643 -653
H22 -0.2058 0.0866 -0.1911 -2117 -335 -2894
H23 -0.0746 0.1699 -0.1230 1738 1512 -679
H24 -0.3930 -0.0264 0.1391 -153 -602 -887
H25 -0.4007 -0.0319 -0.0560 1233 -996 2428
H26 -0.2664 -0.0965 0.0522 8035 -6948 374

CS[C@H](O)C(=O)CC#N:

Energy above the relaxed shape: 83.4 kJ/mol

atom x y z Fx Fy Fz
C1 -0.0951 0.0405 -0.2058 -2874 -3083 4481
S2 0.0672 -0.0032 -0.1519 631 210 -20
C3 0.0272 -0.1091 -0.0070 2442 -353 -1517
O4 -0.0553 -0.2116 -0.0405 -2009 161 1123
C5 -0.0272 -0.0165 0.0897 -389 1418 2157
O6 -0.1447 -0.0221 0.1194 -213 -52 -200
C7 0.0592 0.0962 0.1604 -354 -2159 -1112
C8 0.2043 0.0646 0.1443 -5658 1666 1149
N9 0.3131 0.0391 0.1503 4657 -1141 -93
H10 -0.1560 0.0982 -0.1299 880 -325 -634
H11 -0.1595 -0.0527 -0.2228 1071 1126 -127
H12 -0.0857 0.0943 -0.2874 363 2394 -3901
H13 0.1299 -0.1425 0.0184 -597 -20 164
H14 -0.1411 -0.1824 0.0035 959 -799 -751
H15 0.0344 0.1812 0.1013 -2 936 -189
H16 0.0122 0.1036 0.2611 1094 19 -529

C=CCS/C=C\Cl:

Energy above the relaxed shape: 371.9 kJ/mol

atom x y z Fx Fy Fz
C1 -0.0335 -0.1241 -0.1913 -5393 296 -3102
C2 0.0109 -0.0048 -0.1646 5034 -1182 1486
C3 0.1357 -0.0017 -0.0732 609 -1880 -242
S4 0.1013 0.1122 0.0482 -1586 2055 4039
C5 -0.0520 0.0390 0.1494 8389 -3858 -14318
C6 -0.0931 0.0827 0.2481 -9578 5226 13870
Cl7 -0.0529 0.2352 0.3388 -16 -1650 -927
H8 -0.0151 -0.2139 -0.1395 529 -683 431
H9 -0.1317 -0.1213 -0.2632 2378 -633 1551
H10 0.0112 0.0864 -0.2128 -1362 1527 -1229
H11 0.1570 -0.1036 -0.0227 -75 1371 -1205
H12 0.2350 0.0465 -0.1113 -1727 -1182 -34
H13 -0.0875 -0.0338 0.0811 -678 -843 203
H14 -0.2085 0.0362 0.2840 3476 1437 -525